Computed bond lengths and angles (isolated molecules, atoms numbered as in the SMILES, hydrogens last)

**C#C[C@H]1SC[C@H]2CNC[C@@H](B(O)O)[C@H]2S1**

{"bond": "C1#C2", "length_angstrom": 1.204}
{"bond": "C2-C3", "length_angstrom": 1.452}
{"bond": "C3-S4", "length_angstrom": 1.812}
{"bond": "S4-C5", "length_angstrom": 1.807}
{"bond": "C5-C6", "length_angstrom": 1.525}
{"bond": "C6-C7", "length_angstrom": 1.529}
{"bond": "C7-N8", "length_angstrom": 1.459}
{"bond": "N8-C9", "length_angstrom": 1.458}
{"bond": "C9-C10", "length_angstrom": 1.543}
{"bond": "C10-B11", "length_angstrom": 1.598}
{"bond": "B11-O12", "length_angstrom": 1.354}
{"bond": "B11-O13", "length_angstrom": 1.366}
{"bond": "C10-C14", "length_angstrom": 1.537}
{"bond": "C14-S15", "length_angstrom": 1.828}
{"bond": "S15-C3", "length_angstrom": 1.819}
{"bond": "C14-C6", "length_angstrom": 1.533}

{"angle": "C1-C2-C3", "value_degrees": 178.3}
{"angle": "C2-C3-S4", "value_degrees": 109.1}
{"angle": "C2-C3-S15", "value_degrees": 108.3}
{"angle": "S4-C3-S15", "value_degrees": 112.5}
{"angle": "C3-S4-C5", "value_degrees": 97.2}
{"angle": "S4-C5-C6", "value_degrees": 116.0}
{"angle": "C5-C6-C7", "value_degrees": 113.9}
{"angle": "C5-C6-C14", "value_degrees": 113.5}
{"angle": "C7-C6-C14", "value_degrees": 110.9}
{"angle": "C6-C7-N8", "value_degrees": 113.3}
{"angle": "C7-N8-C9", "value_degrees": 112.1}
{"angle": "N8-C9-C10", "value_degrees": 114.2}
{"angle": "C9-C10-B11", "value_degrees": 112.9}
{"angle": "C9-C10-C14", "value_degrees": 109.8}

**C#C[C@H]1SCC[C@H](C)S1**

{"bond": "C1#C2", "length_angstrom": 1.204}
{"bond": "C2-C3", "length_angstrom": 1.452}
{"bond": "C3-S4", "length_angstrom": 1.817}
{"bond": "S4-C5", "length_angstrom": 1.808}
{"bond": "C5-C6", "length_angstrom": 1.522}
{"bond": "C6-C7", "length_angstrom": 1.528}
{"bond": "C7-C8", "length_angstrom": 1.524}
{"bond": "C7-S9", "length_angstrom": 1.820}
{"bond": "S9-C3", "length_angstrom": 1.818}

{"angle": "C1-C2-C3", "value_degrees": 178.8}
{"angle": "C2-C3-S4", "value_degrees": 108.6}
{"angle": "C2-C3-S9", "value_degrees": 108.0}
{"angle": "S4-C3-S9", "value_degrees": 113.8}
{"angle": "C3-S4-C5", "value_degrees": 98.0}
{"angle": "S4-C5-C6", "value_degrees": 113.9}
{"angle": "C5-C6-C7", "value_degrees": 114.8}
{"angle": "C6-C7-C8", "value_degrees": 113.3}
{"angle": "C6-C7-S9", "value_degrees": 112.6}
{"angle": "C8-C7-S9", "value_degrees": 112.5}
{"angle": "C7-S9-C3", "value_degrees": 99.9}

**C#C[C@H]1SCC[C@@H](C)S1**

{"bond": "C1#C2", "length_angstrom": 1.204}
{"bond": "C2-C3", "length_angstrom": 1.452}
{"bond": "C3-S4", "length_angstrom": 1.815}
{"bond": "S4-C5", "length_angstrom": 1.806}
{"bond": "C5-C6", "length_angstrom": 1.521}
{"bond": "C6-C7", "length_angstrom": 1.522}
{"bond": "C7-C8", "length_angstrom": 1.521}
{"bond": "C7-S9", "length_angstrom": 1.816}
{"bond": "S9-C3", "length_angstrom": 1.817}

{"angle": "C1-C2-C3", "value_degrees": 178.7}
{"angle": "C2-C3-S4", "value_degrees": 108.7}
{"angle": "C2-C3-S9", "value_degrees": 108.4}
{"angle": "S4-C3-S9", "value_degrees": 113.8}
{"angle": "C3-S4-C5", "value_degrees": 97.7}
{"angle": "S4-C5-C6", "value_degrees": 114.3}
{"angle": "C5-C6-C7", "value_degrees": 114.0}
{"angle": "C6-C7-C8", "value_degrees": 111.4}
{"angle": "C6-C7-S9", "value_degrees": 112.8}
{"angle": "C8-C7-S9", "value_degrees": 106.5}
{"angle": "C7-S9-C3", "value_degrees": 99.1}

**C#C[C@H]1SCC[C@H](S(C)(=O)=O)CC[C@H]1S**

{"bond": "C1#C2", "length_angstrom": 1.206}
{"bond": "C2-C3", "length_angstrom": 1.454}
{"bond": "C3-S4", "length_angstrom": 1.842}
{"bond": "S4-C5", "length_angstrom": 1.809}
{"bond": "C5-C6", "length_angstrom": 1.521}
{"bond": "C6-C7", "length_angstrom": 1.528}
{"bond": "C7-S8", "length_angstrom": 1.790}
{"bond": "S8-C9", "length_angstrom": 1.769}
{"bond": "S8=O10", "length_angstrom": 1.436}
{"bond": "S8=O11", "length_angstrom": 1.436}
{"bond": "C7-C12", "length_angstrom": 1.538}
{"bond": "C12-C13", "length_angstrom": 1.532}
{"bond": "C13-C14", "length_angstrom": 1.527}
{"bond": "C14-S15", "length_angstrom": 1.824}
{"bond": "C14-C3", "length_angstrom": 1.543}

{"angle": "C1-C2-C3", "value_degrees": 178.8}
{"angle": "C2-C3-S4", "value_degrees": 113.3}
{"angle": "C2-C3-C14", "value_degrees": 113.1}
{"angle": "S4-C3-C14", "value_degrees": 114.4}
{"angle": "C3-S4-C5", "value_degrees": 106.9}
{"angle": "S4-C5-C6", "value_degrees": 117.7}
{"angle": "C5-C6-C7", "value_degrees": 112.1}
{"angle": "C6-C7-S8", "value_degrees": 107.8}
{"angle": "C6-C7-C12", "value_degrees": 114.6}
{"angle": "S8-C7-C12", "value_degrees": 111.0}
{"angle": "C7-S8-C9", "value_degrees": 103.7}
{"angle": "C7-S8-O10", "value_degrees": 108.9}
{"angle": "C7-S8-O11", "value_degrees": 107.9}
{"angle": "C9-S8-O10", "value_degrees": 108.2}